# Electron affinities of radicals (computed, gas phase, 298.15 K, machine-learned potential, ±0.7 kcal/mol)

radical,anion,electron affinity (kcal/mol)
C=Cc1c(C(=O)O)cccc1N(C)CNC1(S)CC[N]C1,C=Cc1c(C(=O)O)cccc1N(C)CNC1(S)CC[N-]C1,25.1
C=Cc1c(N[O])c(OC(F)(F)F)cc2sccc12,C=Cc1c(N[O-])c(OC(F)(F)F)cc2sccc12,36.4
C=Cc1c([N]O)c(OC(F)(F)F)cc2sccc12,C=Cc1c([N-]O)c(OC(F)(F)F)cc2sccc12,48.3
[CH2]C(=O)c1c(C=C)c[nH]c1OCF,C=Cc1c[nH]c(OCF)c1C([CH2-])=O,48.7
[CH2]C(=O)c1ccc(C)c(OC(F)(F)F)c1C=C,C=Cc1c(C([CH2-])=O)ccc(C)c1OC(F)(F)F,53.3
C=Cc1c(C(=O)O)cccc1N(C)CNC1([S])CCNC1,C=Cc1c(C(=O)O)cccc1N(C)CNC1([S-])CCNC1,61.7
C=CC1=C[N]C(OCF)=C1C(C)=O,C=Cc1c[n-]c(OCF)c1C(C)=O,63.8
C=Cc1c(CC([S])c2nnon2)nc(SC)c2ccccc12,C=Cc1c(CC([S-])c2nnon2)nc(SC)c2ccccc12,67.1
[CH2]S(=O)(=O)Cc1nnc(C(=O)C=O)c(C=C)c1CCO,C=Cc1c(C(=O)C=O)nnc(CS([CH2-])(=O)=O)c1CCO,68.4
[CH2]C(=O)c1sc(Cl)c(C=C)c1C(N)=O,C=Cc1c(Cl)sc(C([CH2-])=O)c1C(N)=O,70.2
C=Cc1c(C(=O)C=O)nnc(CS(C)(=O)=O)c1CC[O],C=Cc1c(C(=O)C=O)nnc(CS(C)(=O)=O)c1CC[O-],70.4
C=CC1=C(F)N=N[N]1,C=Cc1[n-]nnc1F,79.5
C=Cc1c(C(=O)C=O)nnc([CH]S(C)(=O)=O)c1CCO,C=Cc1c(C(=O)C=O)nnc([CH-]S(C)(=O)=O)c1CCO,81.1
C=Cc1c(C([O])=O)cccc1N(C)CNC1(S)CCNC1,C=Cc1c(C(=O)[O-])cccc1N(C)CNC1(S)CCNC1,85.1
C=Cc1c(Cl)sc(C(C)=O)c1C([NH])=O,C=Cc1c(Cl)sc(C(C)=O)c1C([NH-])=O,86.6